**Conformers of COC(CCCl)(OC)B(O)O, computed (isolated molecules, atoms numbered as in the SMILES, hydrogens last, ±0.1 kcal/mol)**

conformer	shape	ΔE (kcal/mol)
1	C1-O2-C3-C4 173°; O2-C3-C4-C5 177°; C3-C4-C5-Cl6 -178°; O2-C3-O7-C8 -59°; O2-C3-B9-O10 -119°; hydrogen bond O10-H···O7 2.09 Å	0.00
2	C1-O2-C3-C4 58°; O2-C3-C4-C5 -180°; C3-C4-C5-Cl6 179°; O2-C3-O7-C8 -64°; O2-C3-B9-O10 -7°; hydrogen bond O10-H···O2 2.05 Å	0.27
3	C1-O2-C3-C4 55°; O2-C3-C4-C5 162°; C3-C4-C5-Cl6 -86°; O2-C3-O7-C8 -63°; O2-C3-B9-O10 159°; hydrogen bond O11-H···O2 2.14 Å	1.61